# Car of single atoms of Si, Si26, calculated

Start (Å):
Si (-7.32, 0.04, 0.03); Si (-5.11, -0.02, -0.02); Si (-3.09, -0.09, 0.03); Si (-0.81, -0.02, -0.00); Si (1.22, 0.10, -0.11); Si (3.51, -0.01, 0.10); Si (5.64, 0.02, 0.02); Si (7.36, 0.41, -0.18); Si (7.26, 2.53, 0.11); Si (5.46, 2.86, -0.02); Si (3.52, 3.13, 0.01); Si (2.54, 5.13, 0.07); Si (0.91, 5.76, -0.07); Si (-1.31, 5.81, -0.00); Si (-3.07, 5.27, 0.14); Si (-4.02, 3.40, -0.05); Si (-5.92, 2.87, 0.12); Si (-7.25, 2.12, -0.09); Si (-2.39, -2.25, -0.03); Si (-6.51, -2.20, -0.03); Si (-5.33, -4.03, -0.05); Si (-3.34, -3.88, -0.10); Si (6.40, -2.26, 0.05); Si (2.24, -2.11, -0.03); Si (3.41, -3.96, -0.05); Si (5.32, -4.04, 0.08)

Relaxed: Si26
Energy released: 939 kcal/mol, ±2%

Relaxed positions (Å):
Si -6.04 -0.64 0.29
Si -5.06 1.19 1.29
Si -2.74 1.16 0.75
Si -1.58 -0.38 1.99
Si 0.45 0.27 1.00
Si 2.69 -0.34 1.46
Si 4.61 1.08 1.70
Si 7.20 -0.64 -1.09
Si 7.17 0.56 1.10
Si 5.26 0.45 -0.67
Si 3.08 1.27 -0.33
Si 2.10 3.24 -1.12
Si 0.47 2.46 0.21
Si -1.70 3.12 -0.06
Si -2.45 5.06 -1.03
Si -4.06 3.79 -0.26
Si -6.13 3.16 0.56
Si -6.13 1.35 -1.00
Si -2.31 -1.51 0.06
Si -4.11 0.20 -1.08
Si -4.47 -2.11 -0.78
Si -1.09 -2.57 -1.63
Si 5.69 -1.22 1.10
Si 0.52 -1.29 -0.78
Si 2.86 -1.08 -0.75
Si 5.11 -2.04 -0.99

# Heart of single atoms of C, C20

Start (Å):
C -0.12 1.33 0.06
C 0.54 2.31 -0.07
C 1.62 2.94 0.11
C 2.80 3.04 0.12
C 3.77 2.04 -0.07
C 4.06 1.01 0.09
C 3.63 -0.19 -0.03
C 2.86 -1.16 0.02
C 2.07 -1.94 0.05
C 1.24 -2.81 0.08
C 0.25 -3.90 -0.01
C -1.08 -2.90 0.07
C -2.05 -2.05 -0.01
C -2.97 -1.14 -0.09
C -3.73 -0.22 0.06
C -3.94 0.90 -0.08
C -3.73 2.15 0.00
C -2.77 2.91 0.08
C -1.52 2.91 0.07
C -0.51 2.42 0.06

Relaxed: C20
Energy released: 1868 kJ/mol, ±2%

# Spiral of single atoms of H and N, H14N14

Start (Å):
H -1.03 0.02 -0.09
N -0.86 -0.91 -0.10
H 0.13 -1.53 -0.00
N 1.14 -1.32 -0.07
H 1.78 -0.52 -0.02
N 1.94 0.48 -0.07
H 1.61 1.38 0.03
N 0.94 2.09 0.02
H 0.07 2.43 -0.03
N -0.97 2.48 0.04
H -1.92 1.97 -0.08
N -2.56 1.28 0.06
H -2.94 0.23 -0.03
N -2.85 -0.74 -0.00
H -2.64 -1.69 -0.05
N -2.07 -2.62 -0.02
H -1.18 -3.16 0.01
N -0.13 -3.31 0.16
H 0.79 -3.45 -0.04
N 1.93 -3.18 0.06
H 2.69 -2.44 0.01
N 3.41 -1.80 -0.00
H 3.85 -0.87 0.07
N 3.97 0.12 -0.03
H 3.87 1.14 -0.02
N 3.57 2.13 -0.01
H 3.02 2.93 0.00
N 2.17 3.83 0.04

Relaxed: 4 H2N2, 2 H2N, N2 (nitrogen) and 2 HN
Energy released: 5747 kJ/mol, ±2%

Heated to 2200 K, 1.5 ps at each temperature: H3N2, 4 H2N2, H2N, N2 and HN